# Vibrations of NC[C@@H](CC=O)Cc1ccc(Cl)cc1, C11H14ClNO (calculated, isolated molecules, harmonic)

Harmonic vibrations (cm^-1): 24, 49, 59, 91, 128, 139, 161, 181, 222, 255, 270, 322, 326, 376, 395, 419, 443, 490, 577, 643, 655, 691, 722, 761, 799, 828, 847, 853, 875, 896, 958, 970, 986, 987, 1014, 1036, 1068, 1106, 1115, 1121, 1138, 1181, 1197, 1216, 1232, 1251, 1312, 1313, 1330, 1337, 1346, 1378, 1411, 1423, 1429, 1439, 1456, 1499, 1520, 1531, 1619, 1646, 1661, 1774, 2919, 2979, 3020, 3026, 3043, 3061, 3068, 3109, 3173, 3177, 3210, 3211, 3507, 3594
Zero-point energy: 608 kJ/mol
Entropy at 298.15 K (vibrations below 60 cm^-1 counted as 60): 497.7 J/(mol K)
Rotational constants (GHz): 1.041, 0.303, 0.263